**Geometry (calculated, gas phase, Å, at the energy minimum)**

Cc1c(NN)c2c(c3ncnnc13)OCC[C@@]2(C)S/C=N/O, C13H16N6O2S

38
C13H16N6O2S
C -0.653 3.283 0.759
C -0.592 1.954 0.066
C -0.270 0.784 0.727
N 0.107 0.865 2.080
N 1.206 1.753 2.315
C -0.366 -0.514 0.087
C -0.787 -0.575 -1.230
C -1.039 0.620 -1.962
N -1.388 0.555 -3.262
C -1.606 1.717 -3.831
N -1.534 2.942 -3.246
N -1.206 3.011 -1.990
C -0.937 1.862 -1.306
O -0.980 -1.711 -1.941
C -1.137 -2.883 -1.158
C 0.006 -2.987 -0.184
C -0.026 -1.815 0.805
C -1.014 -2.135 1.934
S 1.642 -1.772 1.617
C 2.553 -0.949 0.377
N 3.376 -0.045 0.740
O 4.098 0.421 -0.360
H -1.380 3.921 0.264
H -0.934 3.139 1.801
H 0.311 3.786 0.747
H 0.327 -0.043 2.455
H 1.117 2.087 3.264
H 2.075 1.233 2.234
H -1.879 1.730 -4.876
H -1.144 -3.710 -1.863
H -2.105 -2.846 -0.650
H -0.030 -3.922 0.375
H 0.935 -2.980 -0.755
H -0.648 -2.975 2.526
H -1.974 -2.414 1.501
H -1.189 -1.287 2.593
H 2.440 -1.234 -0.666
H 4.623 1.132 0.015

Rotational constants (GHz): 0.365, 0.238, 0.196

CC(=O)CCC(=O)O[C@@H](C)CCO, C9H16O4

29
C9H16O4
C 2.552 -2.883 -1.090
C 1.434 -1.881 -1.118
O 0.529 -1.906 -0.308
C 1.492 -0.821 -2.194
C 0.362 0.184 -2.069
C 0.433 0.865 -0.724
O 1.471 1.159 -0.182
O -0.780 1.089 -0.218
C -0.828 1.557 1.156
C -0.839 3.068 1.173
C -2.062 0.931 1.769
C -2.091 -0.584 1.633
O -0.930 -1.179 2.191
H 2.649 -3.368 -2.062
H 2.372 -3.624 -0.318
H 3.490 -2.365 -0.892
H 1.474 -1.317 -3.167
H 2.459 -0.322 -2.114
H -0.610 -0.290 -2.178
H 0.456 0.949 -2.841
H 0.062 1.178 1.654
H -1.703 3.449 0.630
H 0.069 3.460 0.720
H -0.892 3.425 2.202
H -2.960 1.350 1.307
H -2.079 1.200 2.827
H -2.189 -0.858 0.582
H -2.960 -0.975 2.164
H -0.381 -1.492 1.467

Rotational constants (GHz): 1.174, 0.542, 0.423

O=C(O)C[C@@H]1N[C@@H]1c1ccc([N+](=O)[O-])cc1, C10H10N2O4

26
C10H10N2O4
O -2.467 0.996 1.413
C -1.502 1.706 1.526
O -1.501 3.001 1.158
C -0.166 1.288 2.077
C -0.173 -0.147 2.510
N 1.119 -0.841 2.454
C 0.049 -1.241 1.531
C 0.253 -0.962 0.085
C 1.510 -0.640 -0.422
C 1.678 -0.381 -1.777
C 0.570 -0.447 -2.606
N 0.740 -0.176 -4.038
O 1.867 0.074 -4.439
O -0.257 -0.218 -4.745
C -0.695 -0.760 -2.130
C -0.846 -1.018 -0.776
H -2.382 3.187 0.809
H 0.587 1.450 1.305
H 0.092 1.952 2.903
H -0.834 -0.381 3.334
H 1.195 -1.510 3.209
H -0.475 -2.165 1.744
H 2.350 -0.593 0.256
H 2.642 -0.135 -2.192
H -1.530 -0.794 -2.812
H -1.824 -1.247 -0.378

Rotational constants (GHz): 0.911, 0.306, 0.266

NC[C@@H]1CCS[C@@H](S(N)(=O)=O)C1, C6H14N2O2S2

26
C6H14N2O2S2
N 2.082 -1.208 -1.659
C 1.208 -0.083 -1.998
C 0.125 0.119 -0.946
C -0.828 1.230 -1.374
C -1.988 1.408 -0.409
S -1.455 1.899 1.250
C -0.207 0.638 1.567
S -1.006 -0.865 2.142
N 0.276 -1.877 2.369
O -1.815 -1.387 1.083
O -1.552 -0.604 3.434
C 0.763 0.427 0.407
H 2.781 -0.928 -0.985
H 2.589 -1.512 -2.478
H 1.753 0.861 -2.135
H 0.724 -0.312 -2.948
H -0.436 -0.814 -0.869
H -0.279 2.173 -1.460
H -1.231 0.995 -2.362
H -2.577 0.496 -0.333
H -2.642 2.219 -0.726
H 0.335 0.983 2.447
H 0.272 -2.241 3.310
H 0.313 -2.602 1.667
H 1.340 1.353 0.320
H 1.454 -0.369 0.686

Rotational constants (GHz): 0.981, 0.625, 0.453